Bond lengths and angles, calculated (gas phase, atoms numbered as in the SMILES, hydrogens last):

CN[C@](C(N)=O)([C@H](N)Cl)N1CC1

bond: length (Å)
- C1-N2: 1.467
- N2-C3: 1.457
- C3-C4: 1.550
- C4-N5: 1.352
- C4=O6: 1.218
- C3-C7: 1.538
- C7-N8: 1.413
- C7-Cl9: 1.839
- C3-N10: 1.459
- N10-C11: 1.461
- C11-C12: 1.483
- C12-N10: 1.460
- C1-H13: 1.088
- C1-H14: 1.091
- C1-H15: 1.088
- N2-H16: 1.015
- N5-H17: 1.005
- N5-H18: 1.005
- C7-H19: 1.084
- N8-H20: 1.011
- N8-H21: 1.008
- C11-H22: 1.081
- C11-H23: 1.080
- C12-H24: 1.082
- C12-H25: 1.081

angle: value (degrees)
- C1-N2-C3: 114.3
- N2-C3-C4: 110.8
- N2-C3-C7: 108.3
- N2-C3-N10: 110.2
- C4-C3-C7: 103.7
- C4-C3-N10: 114.4
- C7-C3-N10: 109.1
- C3-C4-N5: 115.7
- C3-C4-O6: 120.7
- N5-C4-O6: 123.5
- C3-C7-N8: 110.9
- C3-C7-Cl9: 109.1
- N8-C7-Cl9: 113.0
- C3-N10-C11: 121.7

CP(C)/C=C/[C@H](O)C(F)F

bond: length (Å)
- C1-P2: 1.839
- P2-C3: 1.839
- P2-C4: 1.815
- C4=C5: 1.334
- C5-C6: 1.497
- C6-O7: 1.408
- C6-C8: 1.518
- C8-F9: 1.354
- C8-F10: 1.364
- C1-H11: 1.089
- C1-H12: 1.090
- C1-H13: 1.091
- C3-H14: 1.091
- C3-H15: 1.090
- C3-H16: 1.089
- C4-H17: 1.087
- C5-H18: 1.084
- C6-H19: 1.097
- O7-H20: 0.960
- C8-H21: 1.089

angle: value (degrees)
- C1-P2-C3: 98.2
- C1-P2-C4: 98.8
- C3-P2-C4: 98.8
- P2-C4-C5: 121.3
- C4-C5-C6: 124.3
- C5-C6-O7: 110.2
- C5-C6-C8: 110.4
- O7-C6-C8: 109.0
- C6-C8-F9: 110.1
- C6-C8-F10: 108.7
- F9-C8-F10: 107.2

CS[N@]1C[C@H]1c1ccccc1

bond: length (Å)
- C1-S2: 1.789
- S2-N3: 1.728
- N3-C4: 1.464
- C4-C5: 1.485
- C5-C6: 1.482
- C6:C7: 1.394
- C7:C8: 1.391
- C8:C9: 1.390
- C9:C10: 1.392
- C10:C11: 1.389
- C5-N3: 1.482
- C11:C6: 1.396
- C1-H12: 1.088
- C1-H13: 1.087
- C1-H14: 1.088
- C4-H15: 1.083
- C4-H16: 1.081
- C5-H17: 1.084
- C7-H18: 1.083
- C8-H19: 1.081
- C9-H20: 1.081
- C10-H21: 1.081
- C11-H22: 1.082

angle: value (degrees)
- C1-S2-N3: 96.9
- S2-N3-C4: 112.4
- S2-N3-C5: 114.9
- C4-N3-C5: 60.5
- N3-C4-C5: 60.3
- C4-C5-C6: 122.2
- C4-C5-N3: 59.2
- C6-C5-N3: 116.7
- C5-C6-C7: 119.6
- C5-C6-C11: 121.2
- C7-C6-C11: 119.2
- C6-C7-C8: 120.5
- C7-C8-C9: 120.0
- C8-C9-C10: 119.7

CS[N@]1C[C@@H]1c1ccccc1

bond: length (Å)
- C1-S2: 1.788
- S2-N3: 1.728
- N3-C4: 1.469
- C4-C5: 1.477
- C5-C6: 1.482
- C6:C7: 1.398
- C7:C8: 1.389
- C8:C9: 1.391
- C9:C10: 1.390
- C10:C11: 1.391
- C5-N3: 1.508
- C11:C6: 1.395
- C1-H12: 1.088
- C1-H13: 1.087
- C1-H14: 1.088
- C4-H15: 1.081
- C4-H16: 1.083
- C5-H17: 1.083
- C7-H18: 1.083
- C8-H19: 1.081
- C9-H20: 1.081
- C10-H21: 1.081
- C11-H22: 1.080

angle: value (degrees)
- C1-S2-N3: 97.0
- S2-N3-C4: 112.3
- S2-N3-C5: 117.3
- C4-N3-C5: 59.5
- N3-C4-C5: 61.6
- C4-C5-C6: 124.7
- C4-C5-N3: 59.0
- C6-C5-N3: 122.7
- C5-C6-C7: 117.6
- C5-C6-C11: 123.8
- C7-C6-C11: 118.6
- C6-C7-C8: 121.0
- C7-C8-C9: 119.9
- C8-C9-C10: 119.6

C[C@]1(OCN)CC[C@@H](Br)OC1

bond: length (Å)
- C1-C2: 1.521
- C2-O3: 1.426
- O3-C4: 1.428
- C4-N5: 1.432
- C2-C6: 1.525
- C6-C7: 1.527
- C7-C8: 1.511
- C8-Br9: 1.937
- C8-O10: 1.402
- O10-C11: 1.422
- C11-C2: 1.529
- C1-H12: 1.090
- C1-H13: 1.089
- C1-H14: 1.090
- C4-H15: 1.088
- C4-H16: 1.090
- N5-H17: 1.011
- N5-H18: 1.012
- C6-H19: 1.090
- C6-H20: 1.093
- C7-H21: 1.089
- C7-H22: 1.089
- C8-H23: 1.094
- C11-H24: 1.088
- C11-H25: 1.097

angle: value (degrees)
- C1-C2-O3: 110.5
- C1-C2-C6: 111.3
- C1-C2-C11: 109.5
- O3-C2-C6: 104.5
- O3-C2-C11: 113.0
- C6-C2-C11: 107.8
- C2-O3-C4: 117.8
- O3-C4-N5: 114.9
- C2-C6-C7: 110.6
- C6-C7-C8: 109.0
- C7-C8-Br9: 110.9
- C7-C8-O10: 112.2
- Br9-C8-O10: 106.4
- C8-O10-C11: 111.1

CS(=O)(=O)[C@H]1COCC[C@]1(N)NC(=O)c1ncn[nH]1

bond: length (Å)
- C1-S2: 1.766
- S2=O3: 1.435
- S2=O4: 1.438
- S2-C5: 1.793
- C5-C6: 1.533
- C6-O7: 1.407
- O7-C8: 1.423
- C8-C9: 1.516
- C9-C10: 1.537
- C10-N11: 1.444
- C10-N12: 1.473
- N12-C13: 1.343
- C13=O14: 1.227
- C13-C15: 1.482
- C15:N16: 1.321
- N16:C17: 1.358
- C17:N18: 1.325
- N18:N19: 1.345
- C10-C5: 1.546
- N19:C15: 1.339
- C1-H20: 1.085
- C1-H21: 1.087
- C1-H22: 1.088
- C5-H23: 1.093
- C6-H24: 1.087
- C6-H25: 1.093
- C8-H26: 1.092
- C8-H27: 1.087
- C9-H28: 1.089
- C9-H29: 1.091
- N11-H30: 1.012
- N11-H31: 1.012
- N12-H32: 1.013
- C17-H33: 1.075
- N19-H34: 1.005

angle: value (degrees)
- C1-S2-O3: 108.1
- C1-S2-O4: 106.9
- C1-S2-C5: 104.5
- O3-S2-O4: 119.6
- O3-S2-C5: 109.2
- O4-S2-C5: 107.4
- S2-C5-C6: 112.1
- S2-C5-C10: 113.1
- C6-C5-C10: 109.7
- C5-C6-O7: 109.9
- C6-O7-C8: 111.1
- O7-C8-C9: 111.0
- C8-C9-C10: 111.4
- C9-C10-N11: 108.5